Conformers of C[S@](=O)[C@@H]1C[C@H]1/C=C\C=O (computed, gas phase, atoms numbered as in the SMILES, hydrogens last, from a machine-learned potential, ±0.4 kJ/mol):

conformer	shape	ΔE (kJ/mol)
1	C1-S2-C4-C5 149°; C5-C6-C7-C8 -47°; C7-C8-C9-O10 177°	0.0
2	C1-S2-C4-C5 148°; C5-C6-C7-C8 114°; C7-C8-C9-O10 -177°	1.3
3	C1-S2-C4-C5 -96°; C5-C6-C7-C8 128°; C7-C8-C9-O10 -178°	2.8
4	C1-S2-C4-C5 148°; C5-C6-C7-C8 36°; C7-C8-C9-O10 178°	3.3
5	C1-S2-C4-C5 -93°; C5-C6-C7-C8 -50°; C7-C8-C9-O10 177°	5.4